# Electron affinities of radicals, calculated (gas phase, 298.15 K, ±1.8 kJ/mol)

{"radical": "CC#CC[NH]", "anion": "CC#CC[NH-]", "electron_affinity_kj_per_mol": 82}
{"radical": "C[N]C1CCOCC1", "anion": "C[N-]C1CCOCC1", "electron_affinity_kj_per_mol": 90}
{"radical": "N#CCC1C[N]1", "anion": "N#CCC1C[N-]1", "electron_affinity_kj_per_mol": 146}
{"radical": "N#C[CH]C1CN1", "anion": "N#C[CH-]C1CN1", "electron_affinity_kj_per_mol": 164}
{"radical": "C#CCC=N[CH]C#N", "anion": "C#CCC=N[CH-]C#N", "electron_affinity_kj_per_mol": 190}
{"radical": "[CH2]C(=O)CC=NC", "anion": "[CH2-]C(=O)CC=NC", "electron_affinity_kj_per_mol": 199}
{"radical": "CN=C[CH]C(C)=O", "anion": "CN=C[CH-]C(C)=O", "electron_affinity_kj_per_mol": 234}
{"radical": "C=C[CH]C(=O)Cl", "anion": "C=C[CH-]C(=O)Cl", "electron_affinity_kj_per_mol": 239}
{"radical": "[CH2]S(=O)(=O)c1nncs1", "anion": "[CH2-]S(=O)(=O)c1nncs1", "electron_affinity_kj_per_mol": 279}
{"radical": "[O]Cc1nnn[nH]1", "anion": "[O-]Cc1nnn[nH]1", "electron_affinity_kj_per_mol": 296}
{"radical": "[C]#CCCN(C)[N+](=O)[O-]", "anion": "[C-]#CCCN(C)[N+](=O)[O-]", "electron_affinity_kj_per_mol": 327}
{"radical": "[C]#CCC=NCC#N", "anion": "[C-]#CCC=NCC#N", "electron_affinity_kj_per_mol": 329}
{"radical": "OCC1=NN=N[N]1", "anion": "OCc1nnn[n-]1", "electron_affinity_kj_per_mol": 414}